# Binding of pairs of molecules, computed (gas phase, best geometry found, against the relaxed molecules far apart, ±0.004 eV)

{"pair": "O=COCS with fluoromethane, CF", "energy_gained_on_contact_ev": 0.067}